Reaction energies (calculated, gas phase, 298.15 K, ±0.5 kcal/mol):

| reaction | heat of reaction (kcal/mol) |
| --- | --- |
| CC(F)CBr + chlorine (ClCl) ⇌ CC(F)C(Cl)Br + hydrogen chloride (Cl) | -25.1 |